## Calculated enthalpies of homolysis (gas phase, 298.15 K, from a machine-learned potential, ±0.5 kcal/mol)

### CCC=C=CCc1ccc(Cl)cc1

bond	radicals formed	enthalpy of homolysis (kcal/mol)
C-H	CCC=C=CCc1c[c]c(Cl)cc1 + [H]	114.3
C-H	CCC=C=CCc1[c]cc(Cl)cc1 + [H]	112.9
C-H	[CH2]CC=C=CCc1ccc(Cl)cc1 + [H]	101.5
C-Cl	CCC=C=CCc1cc[c]cc1 + [Cl]	97.2
C-C	[CH2]C=C=CCC + Clc1cc[c]cc1	90.7
C-H	CCC=C=[C]Cc1ccc(Cl)cc1 + [H]	88.3
C-H	CC[C]=C=CCc1ccc(Cl)cc1 + [H]	88.1
C-H	C[CH]C=C=CCc1ccc(Cl)cc1 + [H]	86.0
C-C	[CH2]C + [CH]=C=CCc1ccc(Cl)cc1	79.3
C-H	CCC=C=C[CH]c1ccc(Cl)cc1 + [H]	79.1
C-C	[CH3] + [CH2]C=C=CCc1ccc(Cl)cc1	77.0
C-C	[CH]=C=CCC + [CH2]c1ccc(Cl)cc1	67.0

### CCC=C=C[Si](C)(C)C

bond	radicals formed	enthalpy of homolysis (kcal/mol)
C-H	[CH2]CC=C=C[Si](C)(C)C + [H]	101.8
C-H	[CH2][Si](C)(C)C=C=CCC + [H]	101.6
C-Si	CCC=C=C[Si](C)C + [CH3]	91.3
C-H	CC[C]=C=C[Si](C)(C)C + [H]	88.6
C-H	C[CH]C=C=C[Si](C)(C)C + [H]	86.1
C-Si	[CH]=C=CCC + C[Si](C)C	84.2
C-H	CCC=C=[C][Si](C)(C)C + [H]	82.5
C-C	[CH2]C + [CH]=C=C[Si](C)(C)C	79.8
C-C	[CH3] + [CH2]C=C=C[Si](C)(C)C	77.0

### CCC=C=Cc1ccncc1

bond	radicals formed	enthalpy of homolysis (kcal/mol)
C-H	CCC=C=Cc1[c]cncc1 + [H]	113.4
C-H	CCC=C=Cc1c[c]ncc1 + [H]	107.2
C-H	[CH2]CC=C=Cc1ccncc1 + [H]	101.9
C-C	[CH]=C=CCC + [c]1ccncc1	95.2
C-H	CCC=C=[C]c1ccncc1 + [H]	86.6
C-H	C[CH]C=C=Cc1ccncc1 + [H]	86.0
C-H	CC[C]=C=Cc1ccncc1 + [H]	82.1
C-C	[CH3] + [CH2]C=C=Cc1ccncc1	77.4
C-C	[CH2]C + [CH]=C=Cc1ccncc1	73.9

### CCCC=C=CF

bond	radicals formed	enthalpy of homolysis (kcal/mol)
C-H	CCCC=C=[C]F + [H]	103.5
C-H	[CH2]CCC=C=CF + [H]	101.9
C-H	C[CH]CC=C=CF + [H]	99.0
C-F	[CH]=C=CCCC + [F]	97.9
C-C	[CH3] + [CH2]CC=C=CF	89.5
C-H	CCC[C]=C=CF + [H]	86.5
C-H	CC[CH]C=C=CF + [H]	85.7
C-C	[CH2]CC + [CH]=C=CF	78.9
C-C	[CH2]C + [CH2]C=C=CF	75.4